**Tautomeric equilibria (computed, isolated molecules, 298.15 K, ±1.4 to 4 kJ/mol)**

tautomer A,tautomer B,ΔH (A to B) (kJ/mol),ΔG (A to B) (kJ/mol),B at equilibrium (%)
OC(=NCBr)NCCl,O=C(NCCl)NCBr,-60,-60,>99
OC(=NCCl)NCBr,O=C(NCCl)NCBr,-56,-56,>99
C=C(O)NCC=CN(C)C,CC(=O)NCC=CN(C)C,-104,-108,>99
CC(O)=NCC=CN(C)C,CC(=O)NCC=CN(C)C,-59,-62,>99
O=C(F)CC=CO,O=CCCC(=O)F,-41,-40,>99
O=CCC=C(O)F,O=CCCC(=O)F,-92,-95,>99
COC(=O)C1C=NC(=O)C=N1,COC(=O)c1cnc(O)cn1,-109,-107,>99
COC(O)=C1C=NC(=O)C=N1,COC(=O)c1cnc(O)cn1,-104,-104,>99
COC(=O)c1c[nH]c(=O)cn1,COC(=O)c1cnc(O)cn1,-1,0,54
CN(C)c1ccc2[nH]c(-c3ccccc3)nc2c1,CN(C)c1ccc2nc(-c3ccccc3)[nH]c2c1,0,-2,65
C=C(O)OCN=O,CC(=O)OC=NO,-177,-179,>99
C=C(O)OC=NO,CC(=O)OC=NO,-107,-109,>99
CC(=O)OCN=O,CC(=O)OC=NO,-61,-62,>99
CS(=O)(=O)C1=CCC(=O)C=C1,CS(=O)(=O)c1ccc(O)cc1,-82,-79,>99
C=C(O)ON1CCOC(C(C)C)C1,CC(=O)ON1CCOC(C(C)C)C1,-97,-101,>99
CCC(Br)N=C(O)c1ccccc1,CCC(Br)NC(=O)c1ccccc1,-45,-47,>99
COc1nnccc1C(Br)(NN)OC1(C(=N)O)CCCCCCC1,COc1nnccc1C(Br)(NN)OC1(C(N)=O)CCCCCCC1,-60,-56,>99
[O-][N+](O)=C1CCC(Cc2ccccc2)CC1,O=[N+]([O-])C1CCC(Cc2ccccc2)CC1,-51,-51,>99
Cc1cccc(C(O)=NCS)c1,Cc1cccc(C(=O)NCS)c1,-54,-55,>99